Proton affinities (calculated, isolated molecules, 298.15 K, ±0.5 kcal/mol)

**COCOC(=O)c1cccc(-c2ccccc2)c1**

ion formed: atom | proton affinity (kcal/mol)
COCOC(=[OH+])c1cccc(-c2ccccc2)c1: O | 210.0
COC[OH+]C(=O)c1cccc(-c2ccccc2)c1: O | 186.5

**C=CC=C(OC(F)(F)F)C(=O)Br**

C=CC=C(OC(F)(F)F)C(=[OH+])Br: O | 187.7

**COC(=O)CC(=O)CS**

COC(=[OH+])CC(=O)CS: O | 207.8
COC(=O)CC(=[OH+])CS: O | 207.4
COC(=O)CC(=O)C[SH2+]: S | 194.9

**O=CN1CCC(C(=O)O)CC1**

O=C(O)C1CCN(C=[OH+])CC1: O | 213.5
O=CN1CCC(C(O)=[OH+])CC1: O | 188.8

**CC(C)(C)CNc1cccc(C#N)c1**

CC(C)(C)C[NH2+]c1cccc(C#N)c1: N | 214.6
CC(C)(C)CNc1cccc(C#[NH+])c1: N | 201.0

**NC(=O)C1CCC(=O)C(F)C1**

NC(=[OH+])C1CCC(=O)C(F)C1: O | 204.7

**C=CC(O)C(=O)OCOC**

C=CC(O)C(=[OH+])OCOC: O | 204.0
C=CC(O)C(=O)OC[OH+]C: O | 191.0
C=CC(O)C(=O)[OH+]COC: O | 183.5